Bond dissociation enthalpies, computed (isolated molecules, 298.15 K, from a machine-learned potential, ±0.5 kcal/mol)

CSc1ccc(N=[N+]=[N-])cc1:

| bond | radicals formed | bond dissociation enthalpy (kcal/mol) |
| --- | --- | --- |
| C-H | CSc1c[c]c(N=[N+]=[N-])cc1 + [H] | 113.7 |
| C-H | CSc1[c]cc(N=[N+]=[N-])cc1 + [H] | 112.4 |
| C-H | [CH2]Sc1ccc(N=[N+]=[N-])cc1 + [H] | 93.8 |
| C-N | CSc1cc[c]cc1 + [N]=[N+]=[N-] | 88.8 |
| C-S | C[S] + [N-]=[N+]=Nc1cc[c]cc1 | 86.7 |
| C-S | [CH3] + [N-]=[N+]=Nc1ccc([S])cc1 | 65.9 |

CSc1ccc(NC(C)=O)cc1:

| bond | radicals formed | bond dissociation enthalpy (kcal/mol) |
| --- | --- | --- |
| C-H | CSc1c[c]c(NC(C)=O)cc1 + [H] | 112.7 |
| C-H | CSc1[c]cc(NC(C)=O)cc1 + [H] | 111.4 |
| C-N | CSc1cc[c]cc1 + CC([NH])=O | 109.4 |
| C-H | [CH2]C(=O)Nc1ccc(SC)cc1 + [H] | 97.9 |
| C-H | [CH2]Sc1ccc(NC(C)=O)cc1 + [H] | 93.1 |
| N-H | CSc1ccc([N]C(C)=O)cc1 + [H] | 92.7 |
| C-C | CSc1ccc(N[C]=O)cc1 + [CH3] | 88.0 |
| C-S | C[S] + CC(=O)Nc1cc[c]cc1 | 86.2 |
| C-N | CSc1ccc([NH])cc1 + C[C]=O | 80.0 |
| C-S | [CH3] + CC(=O)Nc1ccc([S])cc1 | 64.6 |

CSc1ccc(OO)cc1:

| bond | radicals formed | bond dissociation enthalpy (kcal/mol) |
| --- | --- | --- |
| C-H | CSc1c[c]c(OO)cc1 + [H] | 114.2 |
| C-H | CSc1[c]cc(OO)cc1 + [H] | 112.1 |
| C-H | [CH2]Sc1ccc(OO)cc1 + [H] | 93.4 |
| C-S | C[S] + OOc1cc[c]cc1 | 86.5 |
| O-H | CSc1ccc(O[O])cc1 + [H] | 85.3 |
| C-O | CSc1cc[c]cc1 + [O]O | 83.3 |
| C-S | [CH3] + OOc1ccc([S])cc1 | 64.9 |
| O-O | CSc1ccc([O])cc1 + [OH] | 18.1 |

CSc1ccc(OS(=O)(=O)O)cc1:

| bond | radicals formed | bond dissociation enthalpy (kcal/mol) |
| --- | --- | --- |
| C-H | CSc1c[c]c(OS(=O)(=O)O)cc1 + [H] | 115.3 |
| C-H | CSc1[c]cc(OS(=O)(=O)O)cc1 + [H] | 112.7 |
| C-O | CSc1cc[c]cc1 + [O]S(=O)(=O)O | 102.3 |
| C-H | [CH2]Sc1ccc(OS(=O)(=O)O)cc1 + [H] | 94.4 |
| O-S | CSc1ccc(O[S](=O)=O)cc1 + [OH] | 92.2 |
| O-H | CSc1ccc(OS([O])(=O)=O)cc1 + [H] | 87.5 |
| C-S | C[S] + O=S(=O)(O)Oc1cc[c]cc1 | 86.9 |
| C-S | [CH3] + O=S(=O)(O)Oc1ccc([S])cc1 | 68.3 |
| O-S | CSc1ccc([O])cc1 + O=[S](=O)O | 57.3 |

CSc1ccc(S)cc1:

| bond | radicals formed | bond dissociation enthalpy (kcal/mol) |
| --- | --- | --- |
| C-H | CSc1c[c]c(S)cc1 + [H] | 112.0 |
| C-H | CSc1[c]cc(S)cc1 + [H] | 111.6 |
| C-H | [CH2]Sc1ccc(S)cc1 + [H] | 93.1 |
| C-S | CSc1cc[c]cc1 + [SH] | 87.4 |
| C-S | C[S] + Sc1cc[c]cc1 | 86.0 |
| S-H | CSc1ccc([S])cc1 + [H] | 77.4 |
| C-S | [CH3] + [S]c1ccc(S)cc1 | 64.9 |

C[Si](C)(C)c1ccc(C(F)(F)F)cc1:

| bond | radicals formed | bond dissociation enthalpy (kcal/mol) |
| --- | --- | --- |
| C-F | C[Si](C)(C)c1ccc([C](F)F)cc1 + [F] | 119.0 |
| C-H | C[Si](C)(C)c1c[c]c(C(F)(F)F)cc1 + [H] | 113.6 |
| C-H | C[Si](C)(C)c1[c]cc(C(F)(F)F)cc1 + [H] | 111.2 |
| C-C | C[Si](C)(C)c1cc[c]cc1 + F[C](F)F | 110.5 |
| C-Si | C[Si](C)C + FC(F)(F)c1cc[c]cc1 | 103.5 |
| C-H | [CH2][Si](C)(C)c1ccc(C(F)(F)F)cc1 + [H] | 101.4 |
| C-Si | [CH3] + C[Si](C)c1ccc(C(F)(F)F)cc1 | 93.9 |

C[Si](C)(C)c1ccc(CC(=O)O)cc1:

| bond | radicals formed | bond dissociation enthalpy (kcal/mol) |
| --- | --- | --- |
| C-H | C[Si](C)(C)c1c[c]c(CC(=O)O)cc1 + [H] | 112.6 |
| C-H | C[Si](C)(C)c1[c]cc(CC(=O)O)cc1 + [H] | 110.8 |
| O-H | C[Si](C)(C)c1ccc(CC([O])=O)cc1 + [H] | 109.0 |
| C-O | C[Si](C)(C)c1ccc(C[C]=O)cc1 + [OH] | 108.8 |
| C-Si | C[Si](C)C + O=C(O)Cc1cc[c]cc1 | 103.4 |
| C-H | [CH2][Si](C)(C)c1ccc(CC(=O)O)cc1 + [H] | 101.4 |
| C-C | C[Si](C)(C)c1cc[c]cc1 + [CH2]C(=O)O | 97.9 |
| C-Si | [CH3] + C[Si](C)c1ccc(CC(=O)O)cc1 | 91.4 |
| C-H | C[Si](C)(C)c1ccc([CH]C(=O)O)cc1 + [H] | 83.8 |
| C-C | [CH2]c1ccc([Si](C)(C)C)cc1 + O=[C]O | 79.3 |

C[Si](C)(C)c1ccc(O)cc1:

| bond | radicals formed | bond dissociation enthalpy (kcal/mol) |
| --- | --- | --- |
| C-H | C[Si](C)(C)c1c[c]c(O)cc1 + [H] | 112.7 |
| C-O | C[Si](C)(C)c1cc[c]cc1 + [OH] | 111.6 |
| C-H | C[Si](C)(C)c1[c]cc(O)cc1 + [H] | 110.7 |
| C-Si | C[Si](C)C + Oc1cc[c]cc1 | 104.3 |
| C-H | [CH2][Si](C)(C)c1ccc(O)cc1 + [H] | 101.3 |
| C-Si | [CH3] + C[Si](C)c1ccc(O)cc1 | 93.5 |
| O-H | C[Si](C)(C)c1ccc([O])cc1 + [H] | 87.5 |